A relaxed molecule: calculated positions (Å); atoms in the order of the SMILES, hydrogens last

atom x y z
C1 -5.541 2.553 3.748
C2 -4.487 2.482 2.694
C3 -3.603 1.481 2.571
C4 -2.584 1.423 1.546
C5 -1.691 0.419 1.431
C6 -0.674 0.361 0.410
C7 0.213 -0.649 0.310
C8 1.270 -0.792 -0.686
C9 1.498 0.145 -1.708
C10 2.509 -0.033 -2.629
C11 3.336 -1.159 -2.562
O12 4.300 -1.240 -3.516
C13 5.147 -2.372 -3.473
C14 3.132 -2.101 -1.562
C15 2.106 -1.905 -0.639
H16 -5.493 1.689 4.409
H17 -6.537 2.588 3.305
H18 -5.432 3.454 4.353
H19 -4.442 3.301 1.984
H20 -3.638 0.656 3.276
H21 -2.549 2.245 0.837
H22 -1.728 -0.401 2.142
H23 -0.648 1.183 -0.296
H24 0.151 -1.450 1.040
H25 0.876 1.026 -1.784
H26 2.683 0.688 -3.415
H27 5.707 -2.410 -2.537
H28 5.835 -2.264 -4.303
H29 4.578 -3.296 -3.590
H30 3.752 -2.981 -1.485
H31 1.952 -2.646 0.136

Bonds of each atom but hydrogen, with their lengths:
C1: C2 1.492, H16 1.089, H17 1.091, H18 1.091
C2: C1 1.492, C3 1.341, H19 1.085
C3: C2 1.341, C4 1.446, H20 1.086
C4: C3 1.446, C5 1.349, H21 1.086
C5: C4 1.349, C6 1.442, H22 1.086
C6: C5 1.442, C7 1.348, H23 1.084
C7: C6 1.348, C8 1.459, H24 1.086
C8: C7 1.459, C9 1.405, C15 1.393
C9: C8 1.405, C10 1.379, H25 1.081
C10: C9 1.379, C11 1.399, H26 1.081
C11: C10 1.399, O12 1.359, C14 1.389
O12: C11 1.359, C13 1.414
C13: O12 1.414, H27 1.091, H28 1.083, H29 1.091
C14: C11 1.389, C15 1.394, H30 1.079
C15: C8 1.393, C14 1.394, H31 1.083

Double bonds: C2=C3, C4=C5, C6=C7
Aromatic bonds: C8:C9, C8:C15, C9:C10, C10:C11, C11:C14, C14:C15

C2=C3 E: C1 and C4 on opposite sides
C4=C5 E: C3 and C6 on opposite sides
C6=C7 E: C5 and C8 on opposite sides

SMILES: C/C=C/C=C/C=C/c1ccc(OC)cc1